**Geometry and vibrations, calculated (isolated molecules, Å, at the energy minimum)**

**NS(=O)(=O)C1(CCCc2cnnc(F)c2)CCCSCCC1, C14H22FN3O2S2**

44
C14H22FN3O2S2
H -0.6279 -3.3650 -2.7456
C 0.1218 3.4640 1.9929
C 1.4393 -1.7228 -3.7240
H -1.5692 0.0253 1.6439
S -0.2891 -1.4981 -4.2220
N 1.2281 3.7432 2.6663
C 1.7012 -1.6070 -2.2268
H -1.1674 1.0193 3.9229
H -1.4116 -1.7670 0.3772
O 2.0568 -2.0235 0.6941
H 3.1394 0.1641 1.0778
H 1.7941 -2.6848 -4.0918
O 0.3765 -0.9940 2.2096
H -2.0729 -2.8254 -3.5687
H 0.4524 0.1257 -2.3665
N 2.1654 0.4034 1.1928
H -0.2230 -2.6845 -0.4908
C -0.7909 -1.7535 -0.5179
H -0.0183 4.0436 1.0897
H -2.0062 -0.7377 -2.0174
C -1.7104 -1.7537 -1.7478
H 0.1550 1.5069 0.1639
C -0.5885 0.7667 -0.1405
H -2.6706 0.4347 0.3411
H 1.8455 0.3794 -1.3469
C -1.7564 0.7447 0.8494
S 1.2081 -0.9257 1.0436
C -0.5447 1.8125 3.5363
N 1.4887 3.0764 3.7988
C 1.0790 -0.3506 -1.6103
F 0.9242 1.5640 5.3351
H 1.9682 -0.9433 -4.2752
H 2.7790 -1.6229 -2.0640
C -0.8130 2.4848 2.3639
H -2.1097 2.8833 0.7186
H 1.3303 -2.5026 -1.7359
H -2.8886 2.1019 2.0886
C 0.1638 -0.5541 -0.3917
C -1.2075 -2.4778 -3.0052
H -2.6270 -2.2658 -1.4467
H 1.9904 0.9068 2.0519
C -1.9777 2.1215 1.4890
H -0.9580 1.1077 -1.1102
C 0.6215 2.1802 4.1986

Vibrational wavenumbers, cm⁻¹: 20, 30, 39, 48, 62, 91, 98, 132, 148, 171, 182, 209, 226, 235, 249, 250, 268, 279, 303, 314, 321, 338, 353, 367, 398, 426, 442, 459, 461, 480, 515, 534, 552, 573, 588, 614, 631, 655, 676, 693, 741, 755, 759, 783, 808, 845, 873, 880, 897, 904, 919, 936, 945, 964, 1004, 1012, 1020, 1030, 1036, 1069, 1073, 1080, 1085, 1094, 1124, 1142, 1164, 1174, 1176, 1184, 1200, 1216, 1231, 1239, 1254, 1274, 1292, 1303, 1317, 1324, 1333, 1342, 1349, 1357, 1375, 1381, 1386, 1400, 1411, 1420, 1427, 1461, 1463, 1480, 1481, 1487, 1493, 1497, 1504, 1511, 1525, 1590, 1595, 1641, 3029, 3036, 3044, 3044, 3045, 3048, 3054, 3059, 3068, 3076, 3079, 3090, 3093, 3096, 3100, 3103, 3122, 3131, 3182, 3214, 3530, 3642
Zero-point energy: 227.8 kcal/mol
Entropy at 298.15 K (vibrations below 60 cm^-1 counted as 60): 633.9 J/(mol K)
Rotational constants (GHz): 0.515, 0.137, 0.129

**N=CCO, C2H5NO**

9
C2H5NO
C 0.1239 0.4183 -0.8227
C -0.0635 0.3084 0.6586
H 0.0077 -1.4796 -0.7352
H -0.0789 1.2388 1.2273
H -0.6763 1.0461 -1.2287
O 0.1253 -0.8343 -1.4462
H -0.3123 -0.7963 2.1840
H 1.0667 0.9420 -1.0141
N -0.1926 -0.8435 1.1771

Vibrational wavenumbers, cm⁻¹: 208, 318, 448, 646, 724, 899, 1045, 1102, 1120, 1182, 1265, 1343, 1408, 1474, 1503, 1701, 3006, 3032, 3080, 3507, 3703
Zero-point energy: 46.8 kcal/mol
Entropy at 298.15 K (vibrations below 60 cm^-1 counted as 60): 281.7 J/(mol K)
Rotational constants (GHz): 17.850, 6.554, 4.940

**COC(=O)[C@@H]1CCC[C@H]1Cl, C7H11ClO2**

21
C7H11ClO2
H -2.2088 -0.3042 0.7816
O 1.7049 -0.4901 -0.7904
C -0.0474 0.0919 0.7690
H -2.2598 1.4209 -1.4020
O 0.7462 -2.0942 0.4523
H 1.3510 -3.0311 -1.2999
C 0.9125 -0.8242 0.0556
C -0.3308 2.0638 -0.5913
H -0.3357 3.1492 -0.6524
C 1.5677 -3.0459 -0.2350
C 0.4040 1.5490 0.6340
Cl -0.1155 2.4635 2.0953
H 2.6189 -2.8175 -0.0826
H 1.3170 -4.0084 0.1950
C -1.4455 0.0247 0.0812
H -1.4231 -0.6993 -0.7335
C -1.7172 1.4391 -0.4593
H 0.1874 1.6632 -1.4652
H -2.3074 2.0087 0.2570
H 1.4815 1.6560 0.5806
H -0.1000 -0.2151 1.8100

Vibrational wavenumbers, cm⁻¹: 29, 42, 120, 149, 157, 185, 229, 283, 309, 357, 413, 574, 675, 716, 749, 772, 847, 868, 918, 931, 948, 955, 1034, 1064, 1090, 1092, 1168, 1185, 1204, 1217, 1226, 1231, 1265, 1291, 1312, 1338, 1347, 1361, 1391, 1480, 1488, 1497, 1498, 1508, 1516, 1785, 3055, 3062, 3067, 3072, 3111, 3120, 3127, 3133, 3149, 3150, 3182
Zero-point energy: 110.1 kcal/mol
Entropy at 298.15 K (vibrations below 60 cm^-1 counted as 60): 422.7 J/(mol K)
Rotational constants (GHz): 2.103, 0.676, 0.625

**Cc1ccc(C(C)C)cc1COC1CCCC1, C16H24O**

41
C16H24O
C -2.2840 -1.7473 0.7650
C 0.5786 2.0071 1.9039
H -0.9653 -2.6174 2.2882
H 1.9282 3.6441 2.1644
H -0.5694 -0.5049 2.2959
H -1.0362 2.2564 3.3098
C 2.0591 2.8455 0.1776
H -0.9488 -4.7770 0.5557
H 0.2105 1.1425 3.8461
C 2.7449 0.4854 -2.4584
H -0.9727 -2.8005 -1.6114
C 0.1050 1.0477 0.9954
H 0.2195 0.2551 -0.9729
H 0.6087 3.1706 -2.9516
C -1.6529 -3.3227 -0.9416
H -3.6940 -2.9527 -0.2865
H -2.4258 -3.5292 1.9378
H -1.8322 0.6206 1.8067
C 1.0347 2.1886 -3.1528
C -0.9494 0.0751 1.4455
C 1.5935 1.8980 -0.7262
H 0.2269 1.4571 -3.1088
H -3.0411 -1.6352 -1.2657
C -2.7919 -2.3838 -0.5167
C 0.0399 2.0749 3.3052
C 1.5552 2.8974 1.4746
C 0.6103 1.0028 -0.2970
H 1.9904 -0.3012 -2.4200
C -0.9221 -3.7051 0.3692
H 3.5292 0.2333 -1.7458
H 1.4366 2.1863 -4.1663
H 0.5178 2.8780 3.8621
O -1.3189 -0.7736 0.3875
H 0.1246 -3.4129 0.3152
C -1.6357 -2.9255 1.4875
H 2.8194 3.5517 -0.1318
C 2.1252 1.8444 -2.1395
H -3.0753 -1.2668 1.3499
H 3.1751 0.4867 -3.4603
H -2.0280 -4.1945 -1.4739
H 2.9102 2.6012 -2.2158

Vibrational wavenumbers, cm⁻¹: 12, 26, 32, 44, 59, 92, 108, 142, 157, 185, 194, 229, 239, 249, 262, 290, 300, 384, 386, 420, 447, 452, 488, 541, 600, 606, 650, 697, 708, 733, 793, 808, 824, 836, 888, 899, 906, 920, 922, 932, 951, 957, 961, 973, 1014, 1016, 1024, 1036, 1064, 1070, 1085, 1093, 1125, 1140, 1158, 1168, 1199, 1201, 1213, 1237, 1242, 1256, 1271, 1281, 1291, 1315, 1319, 1322, 1325, 1351, 1356, 1360, 1377, 1381, 1401, 1417, 1418, 1433, 1458, 1479, 1491, 1492, 1494, 1496, 1496, 1500, 1508, 1512, 1514, 1521, 1540, 1626, 1665, 2966, 2996, 3015, 3029, 3029, 3030, 3032, 3048, 3058, 3065, 3075, 3086, 3098, 3102, 3108, 3108, 3114, 3116, 3118, 3125, 3128, 3162, 3180, 3199
Zero-point energy: 230.2 kcal/mol
Entropy at 298.15 K (vibrations below 60 cm^-1 counted as 60): 569.8 J/(mol K)
Rotational constants (GHz): 0.599, 0.290, 0.217

**OB(O)[N@@]1C[C@@H]1OC(F)(F)F, C3H5BF3NO3**

16
C3H5BF3NO3
F -0.7066 -3.5504 -0.1244
H -0.1057 1.4867 2.0711
C -0.5091 -0.2100 0.7250
H -1.4649 0.1608 0.3768
H 0.2941 0.3281 -2.1405
O -0.4812 -1.6227 0.8196
C -0.8460 -2.2541 -0.3044
C 0.2804 0.5389 1.7197
B 0.8453 1.4622 -0.6544
H 0.8725 -0.0308 2.4217
F -0.1059 -1.8918 -1.3652
H 1.4765 3.2543 -1.0084
N 0.6889 0.4292 0.3314
F -2.1182 -2.0064 -0.6385
O 1.3344 2.6692 -0.2627
O 0.5455 1.2368 -1.9669

Vibrational wavenumbers, cm⁻¹: 37, 57, 77, 115, 151, 201, 294, 369, 413, 435, 487, 520, 537, 571, 604, 644, 678, 680, 761, 837, 926, 971, 1008, 1038, 1082, 1092, 1136, 1147, 1178, 1197, 1259, 1302, 1321, 1417, 1445, 1495, 1529, 3124, 3163, 3222, 3871, 3877
Zero-point energy: 66.1 kcal/mol
Entropy at 298.15 K (vibrations below 60 cm^-1 counted as 60): 426.6 J/(mol K)
Rotational constants (GHz): 2.236, 0.657, 0.567